Acidities, computed (isolated molecules, 298.15 K, machine-learned potential, ±2 kJ/mol)

O=C1CC([N+](=O)[O-])CN1Br

| ion formed | atom | deprotonation enthalpy (kJ/mol) |
| --- | --- | --- |
| O=C1C[C-]([N+](=O)[O-])CN1Br | C | 1419 |
| O=C1[CH-]C([N+](=O)[O-])CN1Br | C | 1438 |

O=C1CC([N+](=O)[O-])CN1CO

| ion formed | atom | deprotonation enthalpy (kJ/mol) |
| --- | --- | --- |
| O=C1C[C-]([N+](=O)[O-])CN1CO | C | 1430 |
| O=C1[CH-]C([N+](=O)[O-])CN1CO | C | 1458 |
| O=C1CC([N+](=O)[O-])CN1C[O-] | O | 1481 |

O=C1CC([N+](=O)[O-])CN1Cc1ccccc1

| ion formed | atom | deprotonation enthalpy (kJ/mol) |
| --- | --- | --- |
| O=C1C[C-]([N+](=O)[O-])CN1Cc1ccccc1 | C | 1440 |
| O=C1[CH-]C([N+](=O)[O-])CN1Cc1ccccc1 | C | 1475 |

O=C1CC([N+](=O)[O-])CN1F

| ion formed | atom | deprotonation enthalpy (kJ/mol) |
| --- | --- | --- |
| O=C1C[C-]([N+](=O)[O-])CN1F | C | 1411 |
| O=C1[CH-]C([N+](=O)[O-])CN1F | C | 1423 |